Bond dissociation enthalpies of O=C1CCC(C(F)(F)F)CC1Br (calculated, isolated molecules, 298.15 K, ±0.02 eV)

{"bond": "C-Br", "radicals_formed": "O=C1[CH]CC(C(F)(F)F)CC1 + [Br]", "bond_dissociation_enthalpy_ev": 2.655}
{"bond": "C-H", "radicals_formed": "O=C1CCC(C(F)(F)F)C[C]1Br + [H]", "bond_dissociation_enthalpy_ev": 3.891}
{"bond": "C-H", "radicals_formed": "O=C1[CH]CC(C(F)(F)F)CC1Br + [H]", "bond_dissociation_enthalpy_ev": 3.995}
{"bond": "C-H", "radicals_formed": "O=C1CCC(C(F)(F)F)[CH]C1Br + [H]", "bond_dissociation_enthalpy_ev": 4.189}
{"bond": "C-H", "radicals_formed": "O=C1C[CH]C(C(F)(F)F)CC1Br + [H]", "bond_dissociation_enthalpy_ev": 4.323}
{"bond": "C-C", "radicals_formed": "O=C1CC[CH]CC1Br + F[C](F)F", "bond_dissociation_enthalpy_ev": 4.339}
{"bond": "C-H", "radicals_formed": "O=C1CC[C](C(F)(F)F)CC1Br + [H]", "bond_dissociation_enthalpy_ev": 4.368}
{"bond": "C-F", "radicals_formed": "O=C1CCC([C](F)F)CC1Br + [F]", "bond_dissociation_enthalpy_ev": 5.540}